Computed forces (±0.009 eV/Å), one bond to hydrogen stretched or pressed. Atoms in the order of the SMILES, hydrogens last

molecule	bond	relaxed length (Å)	length (Å)	force on H, away from its neighbour (eV/Å)	energy above the relaxed shape (eV)
O=C(O)c1ccc(S)cc1	O3–H11	0.96	0.88	5.09	0.18
C/C(N)=C\Cl	N3–H9	1.01	1.31	-5.41	1.13
C=C[C@H]1O[C@@H]1CN	C3–H11	1.09	1.31	-4.10	0.54